# Geometry of CC(=O)O/C=C/OCC(=O)O, C6H8O5 (computed, gas phase, Å, at the energy minimum)

Rotational constants (GHz): 2.035, 0.538, 0.473

19
CC(=O)O/C=C/OCC(=O)O
H 0.93 -1.00 2.05
C -0.33 0.37 0.22
O 1.65 -3.07 0.80
H -2.26 0.32 1.05
H -0.68 3.81 -1.60
C 0.12 -1.73 1.98
O -0.68 1.42 -0.61
H 0.68 0.01 0.11
O -1.14 -1.11 1.93
C -1.27 -0.10 1.03
H 0.14 -2.34 2.88
H 1.74 -3.67 0.06
O -0.45 -2.98 -0.02
C -0.21 3.06 -2.23
H -0.97 2.67 -2.90
O 1.44 1.54 -1.36
C 0.37 -2.64 0.79
C 0.31 1.94 -1.38
H 0.60 3.49 -2.79